Deprotonation enthalpies of Cc1ccc(C(=O)O)nc1, computed (isolated molecules, 298.15 K, ±0.5 kcal/mol):

ion formed	atom	deprotonation enthalpy (kcal/mol)
Cc1ccc(C(=O)[O-])nc1	O	346.0